Conformers, computed (isolated molecules, atoms numbered as in the SMILES, hydrogens last, ±0.004 eV)

CC(C)[C@H]1CC[C@@H]2C[C@H](S)C[C@](O)(C#N)[C@@H]2S1

conformer: shape | ΔE (eV)
1: C1-C2-C4-C5 49°; C8-C9-S10-H34 -62°; C11-C12-O13-H37 -64°; C2 on C4 axial; C8 on C7 axial; C12 on C16 equatorial; C6 on C7 equatorial; S10 on C9 equatorial; O13 on C12 axial; C14 on C12 equatorial; S17 on C16 axial | 0.000
2: C1-C2-C4-C5 173°; C8-C9-S10-H34 176°; C11-C12-O13-H37 -65°; C2 on C4 axial; C8 on C7 axial; C12 on C16 equatorial; C6 on C7 equatorial; S10 on C9 equatorial; O13 on C12 axial; C14 on C12 equatorial; S17 on C16 axial | 0.032
3: C1-C2-C4-C5 55°; C8-C9-S10-H34 -80°; C11-C12-O13-H37 172°; C2 on C4 equatorial; C8 on C7 equatorial; C12 on C16 axial; C6 on C7 axial; S10 on C9 axial; O13 on C12 equatorial; C14 on C12 axial; S17 on C16 equatorial | 0.037
4: C1-C2-C4-C5 -53°; C8-C9-S10-H34 176°; C11-C12-O13-H37 174°; C2 on C4 equatorial; C8 on C7 equatorial; C12 on C16 axial; C6 on C7 axial; S10 on C9 axial; O13 on C12 equatorial; C14 on C12 axial; S17 on C16 equatorial | 0.049
5: C1-C2-C4-C5 73°; C8-C9-S10-H34 -62°; C11-C12-O13-H37 169° | 0.084

C[Si](C)(C)C[P@H][SiH3]

1: C1-Si2-C5-P6 -60°; Si2-C5-P6-Si7 168° | 0.000
2: C1-Si2-C5-P6 176°; Si2-C5-P6-Si7 103° | 0.031

C[S@](=O)[C@H]1C[N@]1CF

1: C1-S2-C4-C5 -146°; C5-N6-C7-F8 -35° | 0.000
2: C1-S2-C4-C5 -144°; C5-N6-C7-F8 -151° | 0.089
3: C1-S2-C4-C5 -143°; C5-N6-C7-F8 92° | 0.120

C[S@](=O)[C@@H]1C[N@@]1CF

1: C1-S2-C4-C5 128°; C5-N6-C7-F8 36° | 0.000
2: C1-S2-C4-C5 -94°; C5-N6-C7-F8 33° | 0.022
3: C1-S2-C4-C5 125°; C5-N6-C7-F8 150° | 0.091
4: C1-S2-C4-C5 -92°; C5-N6-C7-F8 -88° | 0.157

O=C(NN/C(=N/c1nncc(Br)n1)c1nnsn1)Nc1nnn[nH]1

1: O1-C2-N3-N4 161°; C2-N3-N4-C5 -87°; N3-N4-C5-N6 16°; C5-N6-C7-N8 67°; N4-C5-C14-N15 22°; hydrogen bond N24-H···O1 2.14 Å | 0.000
2: O1-C2-N3-N4 161°; C2-N3-N4-C5 -86°; N3-N4-C5-N6 10°; C5-N6-C7-N8 -66°; N4-C5-C14-N15 -8°; hydrogen bond N24-H···O1 2.13 Å | 0.030
3: O1-C2-N3-N4 161°; C2-N3-N4-C5 -89°; N3-N4-C5-N6 14°; C5-N6-C7-N8 -107°; N4-C5-C14-N15 16°; hydrogen bond N24-H···O1 2.14 Å | 0.037
4: O1-C2-N3-N4 20°; C2-N3-N4-C5 61°; N3-N4-C5-N6 19°; C5-N6-C7-N8 65°; N4-C5-C14-N15 21°; hydrogen bond N24-H···O1 2.14 Å | 0.079
5: O1-C2-N3-N4 -163°; C2-N3-N4-C5 -128°; N3-N4-C5-N6 -141°; C5-N6-C7-N8 -137°; N4-C5-C14-N15 -140°; hydrogen bond N24-H···O1 2.14 Å | 0.137

O=[N+]([O-])c1ccc(C(O)(O)CCO)cc1

1: O1-N2-C4-C5 -180°; C6-C7-C8-O9 -37°; C7-C8-O9-H18 -68°; C7-C8-O10-H19 -161°; C7-C8-C11-C12 -174°; hydrogen bond O10-H···O13 1.88 Å | 0.000
2: O1-N2-C4-C5 -180°; C6-C7-C8-O9 -40°; C7-C8-O9-H18 -69°; C7-C8-O10-H19 -162°; C7-C8-C11-C12 -178°; hydrogen bond O10-H···O13 1.91 Å | 0.027
3: O1-N2-C4-C5 -179°; C6-C7-C8-O9 163°; C7-C8-O9-H18 179°; C7-C8-O10-H19 65°; C7-C8-C11-C12 -159°; hydrogen bond O9-H···O13 2.02 Å; hydrogen bond O13-H···O10 2.20 Å | 0.099
4: O1-N2-C4-C5 179°; C6-C7-C8-O9 34°; C7-C8-O9-H18 -174°; C7-C8-O10-H19 -60°; C7-C8-C11-C12 -65°; hydrogen bond O13-H···O10 2.00 Å | 0.107